# Computed bond strengths (isolated molecules, 298.15 K, machine-learned potential, ±2 kJ/mol)

## C1CSC2CCOC2C1

bond: radicals formed | bond dissociation enthalpy (kJ/mol)
C-H: C1CSC2CCO[C]2C1 + hydrogen atom, [H] | 378
C-H: C1CS[C]2CCOC2C1 + hydrogen atom, [H] | 383
C-H: [CH]1CCC2OCCC2S1 + hydrogen atom, [H] | 390
C-H: [CH]1CC2SCCCC2O1 + hydrogen atom, [H] | 396
C-H: [CH]1COC2CCCSC12 + hydrogen atom, [H] | 411
C-H: [CH]1CSC2CCOC2C1 + hydrogen atom, [H] | 412
C-H: [CH]1CCSC2CCOC12 + hydrogen atom, [H] | 419

## C1CSC2CCSC2C1

C-H: C1CSC2CCS[C]2C1 + hydrogen atom, [H] | 372
C-H: [CH]1CC2SCCCC2S1 + hydrogen atom, [H] | 382
C-H: C1CS[C]2CCSC2C1 + hydrogen atom, [H] | 387
C-H: [CH]1CCC2SCCC2S1 + hydrogen atom, [H] | 392
C-H: [CH]1CSC2CCSC2C1 + hydrogen atom, [H] | 412
C-H: [CH]1CCSC2CCSC12 + hydrogen atom, [H] | 413
C-H: [CH]1CSC2CCCSC12 + hydrogen atom, [H] | 414

## C1CSC2NCNC2C1

C-H: C1CS[C]2NCNC2C1 + hydrogen atom, [H] | 370
C-H: C1CSC2NCN[C]2C1 + hydrogen atom, [H] | 376
N-H: C1CSC2NC[N]C2C1 + hydrogen atom, [H] | 384
C-H: [CH]1NC2CCCSC2N1 + hydrogen atom, [H] | 386
N-H: C1CSC2[N]CNC2C1 + hydrogen atom, [H] | 387
C-H: [CH]1CCC2NCNC2S1 + hydrogen atom, [H] | 389
C-H: [CH]1CSC2NCNC2C1 + hydrogen atom, [H] | 409
C-H: [CH]1CCSC2NCNC12 + hydrogen atom, [H] | 414

## C1CSC2NCOC2C1

C-H: C1CS[C]2NCOC2C1 + hydrogen atom, [H] | 375
C-H: C1CSC2NCO[C]2C1 + hydrogen atom, [H] | 380
C-H: [CH]1CCC2OCNC2S1 + hydrogen atom, [H] | 382
C-H: [CH]1NC2SCCCC2O1 + hydrogen atom, [H] | 388
N-H: C1CSC2[N]COC2C1 + hydrogen atom, [H] | 389
C-H: [CH]1CSC2NCOC2C1 + hydrogen atom, [H] | 409
C-H: [CH]1CCSC2NCOC12 + hydrogen atom, [H] | 411

## C1CSC2OCCC2C1

C-H: C1CS[C]2OCCC2C1 + hydrogen atom, [H] | 379
C-H: [CH]1CCC2CCOC2S1 + hydrogen atom, [H] | 392
C-H: [CH]1CC2CCCSC2O1 + hydrogen atom, [H] | 392
C-H: C1CSC2OCC[C]2C1 + hydrogen atom, [H] | 397
C-H: [CH]1CSC2OCCC2C1 + hydrogen atom, [H] | 411
C-H: [CH]1CCSC2OCCC12 + hydrogen atom, [H] | 413
C-H: [CH]1COC2SCCCC12 + hydrogen atom, [H] | 414

## C1CSC2OCNC2C1

C-H: C1CS[C]2OCNC2C1 + hydrogen atom, [H] | 371
C-H: C1CSC2OCN[C]2C1 + hydrogen atom, [H] | 378
C-H: [CH]1CCC2NCOC2S1 + hydrogen atom, [H] | 380
N-H: C1CSC2OC[N]C2C1 + hydrogen atom, [H] | 380
C-H: [CH]1NC2CCCSC2O1 + hydrogen atom, [H] | 395
C-H: [CH]1CSC2OCNC2C1 + hydrogen atom, [H] | 400
C-H: [CH]1CCSC2OCNC12 + hydrogen atom, [H] | 414